**Computed electron affinities of radicals (gas phase, 298.15 K, from a machine-learned potential, ±3 kJ/mol)**

radical: anion, electron affinity (kJ/mol)
O=C(O)[CH]C(=O)C=CCc1ccccc1: O=C(O)[CH-]C(=O)C=CCc1ccccc1, 324.0
[O]C(=O)CC(=O)C=CCc1ccccc1: O=C([O-])CC(=O)C=CCc1ccccc1, 369.1